# Computed reaction thermochemistry (gas phase, 298.15 K, ±3 kJ/mol)

reaction: ΔH (kJ/mol)
COC(=O)C1CCNCC(CO)C(Br)C1 ⇌ COC(=O)C1CCNCC(C=O)C(Br)C1 + [H][H]: 81.0
COC(=O)C1CCSC1 + OO ⇌ COC(=O)C1CCS(=O)C1 + O: -214.0
COC(=O)C1CNCC(C)C1 + O ⇌ CC1CNCC(C(=O)O)C1 + CO: 20.3
COC(=O)C1CNCC1C=NO + C ⇌ CC1CNCC1C=NO + COC=O: 40.1
COC(=O)C1CNCCC2CCCC21 + ClCl ⇌ COC(=O)C1CNCC(Cl)C2CCCC12 + Cl: -133.7